Geometry (calculated, gas phase, Å, at the energy minimum):

**N[C@]1(N(CF)CC(F)F)C[C@]2(/N=C\c3nnco3)S[C@H]2[C@H](Br)[C@@H]1F, C12H14BrF4N5OS**

Rotational constants (GHz): 0.220, 0.151, 0.102

38
N[C@]1(N(CF)CC(F)F)C[C@]2(/N=C\c3nnco3)S[C@H]2[C@H](Br)[C@@H]1F
N -0.512 2.005 1.722
C -0.615 1.017 0.678
N -1.724 0.072 0.913
C -2.839 0.449 1.675
F -2.762 -0.067 2.987
C -1.921 -1.034 0.002
C -1.929 -2.370 0.716
F -2.307 -3.333 -0.163
F -0.677 -2.688 1.141
C 0.748 0.211 0.653
C 1.495 0.725 -0.557
N 1.005 0.122 -1.781
C 1.448 -1.013 -2.154
C 2.462 -1.866 -1.542
N 2.902 -2.962 -2.076
N 3.839 -3.479 -1.185
C 3.871 -2.652 -0.198
O 3.034 -1.602 -0.341
S 3.077 1.573 -0.856
C 1.425 2.209 -0.519
C 0.221 2.696 -1.258
Br -0.065 4.592 -0.974
C -0.921 1.798 -0.658
F -2.071 2.530 -0.421
H -0.541 1.571 2.635
H -1.243 2.699 1.661
H -3.753 0.032 1.253
H -2.935 1.522 1.785
H -1.129 -1.065 -0.744
H -2.870 -0.948 -0.537
H -2.591 -2.401 1.581
H 0.584 -0.861 0.631
H 1.283 0.461 1.567
H 1.052 -1.440 -3.069
H 4.468 -2.704 0.693
H 1.396 2.579 0.497
H 0.264 2.554 -2.331
H -1.170 1.069 -1.425

**CC(=O)NC=C=C[C@H]1CO1, C7H9NO2**

Rotational constants (GHz): 5.047, 0.409, 0.391

19
CC(=O)NC=C=C[C@H]1CO1
C -1.769 0.996 3.505
C -1.823 1.204 2.013
O -2.741 1.781 1.465
N -0.753 0.709 1.315
C -0.658 0.844 -0.074
C 0.343 0.384 -0.783
C 1.324 -0.087 -1.513
C 1.307 -1.442 -2.104
C 2.057 -1.731 -3.328
O 2.553 -2.151 -2.058
H -0.977 0.316 3.812
H -1.614 1.961 3.983
H -2.729 0.609 3.834
H -0.018 0.232 1.806
H -1.492 1.372 -0.514
H 2.208 0.513 -1.708
H 0.439 -2.047 -1.874
H 1.723 -2.528 -3.979
H 2.621 -0.934 -3.797

**NCSSCCO, C3H9NOS2**

Rotational constants (GHz): 2.135, 1.470, 0.970

16
NCSSCCO
N -1.530 1.184 0.266
C -0.469 2.163 0.428
S 1.019 1.479 1.199
S 1.892 0.393 -0.281
C 1.468 -1.352 0.025
C 0.300 -1.890 -0.784
O -0.955 -1.536 -0.265
H -1.919 0.930 1.165
H -2.279 1.564 -0.298
H -0.193 2.552 -0.549
H -0.728 3.004 1.079
H 1.297 -1.480 1.092
H 2.381 -1.887 -0.245
H 0.345 -2.980 -0.762
H 0.410 -1.576 -1.828
H -1.039 -0.567 -0.242

**CC(=O)C/C=C(\NC(C)=O)C1CC1, C10H15NO2**

Rotational constants (GHz): 0.954, 0.604, 0.426

28
CC(=O)C/C=C(\NC(C)=O)C1CC1
C 1.803 -2.499 -1.878
C 0.464 -1.854 -1.659
O 0.005 -1.040 -2.438
C -0.281 -2.209 -0.387
C 0.151 -1.273 0.713
C -0.250 0.007 0.798
N -1.051 0.551 -0.222
C -1.915 1.609 -0.101
C -2.503 2.073 -1.412
O -2.186 2.146 0.955
C 0.172 0.909 1.899
C 1.539 0.779 2.501
C 1.215 1.952 1.614
H 2.300 -2.056 -2.734
H 1.661 -3.568 -2.043
H 2.416 -2.389 -0.983
H -1.348 -2.105 -0.583
H -0.071 -3.238 -0.102
H 0.823 -1.644 1.472
H -0.964 0.130 -1.137
H -3.544 2.337 -1.254
H -2.421 1.327 -2.201
H -1.969 2.969 -1.726
H -0.623 1.225 2.556
H 1.631 0.954 3.562
H 2.208 0.031 2.104
H 1.087 2.925 2.062
H 1.651 1.952 0.625

**CO[P@](C)(=O)OCOC(C)=O, C5H11O5P**

Rotational constants (GHz): 1.995, 0.521, 0.490

22
CO[P@](C)(=O)OCOC(C)=O
C -2.845 -2.312 0.149
O -2.399 -1.102 0.778
P -1.531 -0.098 -0.068
C -1.324 1.252 1.069
O -2.025 0.245 -1.400
O -0.117 -0.859 -0.111
C 0.775 -0.581 -1.163
O 1.503 0.602 -0.887
C 2.614 0.445 -0.114
C 3.242 1.774 0.171
O 3.008 -0.619 0.272
H -2.002 -2.983 -0.001
H -3.318 -2.086 -0.804
H -3.561 -2.765 0.825
H -2.285 1.736 1.225
H -0.931 0.893 2.016
H -0.631 1.964 0.625
H 0.230 -0.386 -2.080
H 1.451 -1.425 -1.234
H 4.208 1.622 0.638
H 2.594 2.336 0.842
H 3.343 2.346 -0.748

**C=CC/C=C/[C@H]1C[C@H]1c1ccc(Cl)cc1, C14H15Cl**

Rotational constants (GHz): 0.636, 0.283, 0.211

30
C=CC/C=C/[C@H]1C[C@H]1c1ccc(Cl)cc1
C 4.578 0.997 -1.452
C 3.418 0.738 -0.851
C 2.901 -0.642 -0.563
C 1.609 -0.910 -1.278
C 0.444 -1.122 -0.663
C -0.832 -1.361 -1.356
C -1.884 -2.217 -0.693
C -2.109 -0.742 -0.809
C -2.055 0.146 0.386
C -1.520 1.431 0.269
C -1.458 2.286 1.361
C -1.937 1.848 2.589
Cl -1.854 2.902 3.961
C -2.476 0.579 2.734
C -2.532 -0.264 1.628
H 5.237 0.198 -1.765
H 4.901 2.011 -1.641
H 2.775 1.559 -0.552
H 3.657 -1.372 -0.860
H 2.738 -0.756 0.512
H 1.645 -0.902 -2.364
H 0.414 -1.113 0.423
H -0.767 -1.421 -2.434
H -2.470 -2.879 -1.313
H -1.634 -2.606 0.284
H -2.813 -0.429 -1.569
H -1.136 1.759 -0.688
H -1.039 3.277 1.269
H -2.846 0.258 3.697
H -2.955 -1.253 1.736